Binding of pairs of molecules (computed, gas phase, best geometry found, against the relaxed molecules far apart, machine-learned potential, ±0.004 eV)

| pair | energy gained on contact (eV) |
| --- | --- |
| C#CC=C with hydrogen sulfide (S) | 0.107 |